Geometry, calculated (isolated molecules, Å, at the energy minimum)

30
C11H16O3
H 0.0193 -0.9705 1.9990
H -1.5983 2.9632 3.7949
H 2.0022 -0.9728 -1.0533
H 0.9293 3.5269 0.2001
H -0.6456 -4.0915 -3.6491
H -0.7631 -0.4644 -3.0245
C 1.0320 1.4104 -0.1689
C -0.0312 -1.4091 -1.5143
H 0.1392 -3.5203 -1.3767
H -1.3836 -0.6579 -0.3702
O 0.0107 -0.3625 -2.4645
H -1.8358 -3.0492 -2.8706
O -0.0885 3.5662 2.5042
H -0.5244 1.0059 3.3403
C -0.8191 -3.0915 -3.2561
C 0.1678 2.4025 1.8492
H 0.0494 2.9147 4.4684
C 0.1896 -2.7677 -2.1642
H 1.4583 1.5217 -1.1559
C 1.0716 -1.0971 -0.4995
H 1.2021 -2.7792 -2.5693
H -0.7336 -2.3989 -4.0939
C 0.7818 0.1241 0.3262
H -0.7440 4.4761 4.1664
O -1.2978 -1.4554 -0.9046
C -0.6264 3.4595 3.8069
C 0.2190 0.0127 1.5917
C -0.0918 1.1369 2.3607
C 0.7331 2.5338 0.5779
H 1.1780 -1.9664 0.1496
SMILES: CCC(O)(O)Cc1ccc(OC)cc1

41
C13H22N4O2
N 2.7974 -3.5486 0.3723
H 1.6544 -1.9771 -1.6093
N -1.3028 0.5673 1.1703
C 2.5708 -1.5706 -1.1639
H 3.9002 -5.1484 -0.3630
H 2.9580 -4.0604 -2.3751
C 3.8380 -3.6177 -1.8985
H 1.4380 1.6892 -0.5642
H -5.2484 4.7338 1.7031
H 3.5417 -1.6504 0.7498
H 3.6638 -1.7670 -3.0163
C -3.8887 2.8324 0.6179
H -0.1213 0.3474 -1.9870
O -4.2724 3.4386 -0.3446
C 1.3734 0.6049 -0.4486
C -1.1072 0.8094 -0.1717
H 4.6725 -1.6621 -1.5816
H 3.4669 0.3442 -0.8318
C 2.6649 -2.0993 0.2691
H 4.7148 -3.9827 -2.4372
C -5.5398 3.7245 1.9861
H -6.2266 2.6072 3.6839
H -2.2787 2.1711 -1.5172
C -0.0058 0.1450 -0.9204
H -5.1639 3.9598 4.0852
H -6.8338 4.2651 3.5910
C 2.5201 -0.0459 -1.2175
H 1.9311 -3.9837 0.0788
H 2.4673 0.2623 -2.2667
H 4.8261 -3.7024 0.0070
C -5.9646 3.6309 3.4269
H -6.3150 3.3870 1.3012
C 3.8944 -4.0613 -0.4402
H 1.7947 -1.7991 0.8534
N -2.3045 1.2552 1.6016
C 3.7492 -2.0985 -1.9790
H -0.1038 -0.9333 -0.7859
O -4.3914 2.8585 1.8346
N -2.7805 1.9637 0.5447
H 1.4621 0.4056 0.6202
C -2.0505 1.7052 -0.5775
SMILES: CCOC(=O)n1cc(CCC[C@H]2CCCNC2)nn1

26
C10H12N2O2
O -2.0048 3.1126 0.4258
C -2.3305 0.5772 -0.9028
H 3.7402 -1.6132 -2.3803
H -0.2991 1.9407 0.1519
H 4.5004 -0.8891 -1.0922
H 1.1617 0.0969 2.0007
C 1.2025 -0.3929 1.0355
H -0.9640 2.0590 1.7968
H -1.9892 -1.3897 0.9259
H -3.5600 1.7117 1.1318
N -2.5544 0.5510 -2.0376
C -1.3147 -0.5451 1.0675
N 3.7634 -1.5107 -1.3797
H 3.3424 -0.2834 0.9391
H -1.1999 -0.3997 2.1420
H 1.3916 -2.1694 -2.3722
H -2.0457 3.1982 -0.5306
O -3.2435 0.8097 1.2653
C -1.2154 1.9791 0.7405
C -2.0355 0.7016 0.5496
C 2.5230 -1.2394 -0.8012
C 0.0194 -0.8051 0.4237
C 0.1146 -1.4486 -0.8105
C 1.3436 -1.6631 -1.4168
C 2.4379 -0.6038 0.4385
H -0.7840 -1.7847 -1.3108
SMILES: N#C[C@](O)(CO)Cc1ccc(N)cc1